## Conformers of O=C(Nc1nccc(Cl)n1)[C@H]1CCC[C@H]2CCN[C@@H]2C1, calculated (isolated molecules, atoms numbered as in the SMILES, hydrogens last, ±0.4 kJ/mol)

conformer,shape,relative energy (kJ/mol)
1,O1-C2-N3-C4 174°; C2-N3-C4-N5 0°; O1-C2-C11-C12 -24°,0.00
2,O1-C2-N3-C4 -179°; C2-N3-C4-N5 -3°; O1-C2-C11-C12 -100°,0.12
3,O1-C2-N3-C4 -177°; C2-N3-C4-N5 179°; O1-C2-C11-C12 -102°,1.51
4,O1-C2-N3-C4 -179°; C2-N3-C4-N5 -1°; O1-C2-C11-C12 -102°,3.85
5,O1-C2-N3-C4 168°; C2-N3-C4-N5 -175°; O1-C2-C11-C12 -21°,11.46